# Ladder of single atoms of B and N, B8N8, calculated

Start (Å):
B -0.13 1.55 0.07
N 0.04 3.11 0.07
B -0.06 4.81 -0.05
N 0.02 6.31 -0.07
B 0.04 7.90 0.03
N -0.05 9.51 -0.07
B 3.36 0.01 0.06
N 3.32 1.62 -0.02
B 3.31 3.11 0.16
N 3.37 4.82 0.05
B 3.23 6.34 -0.00
N 3.27 7.85 0.01
B 3.28 9.57 -0.05
N 1.65 1.72 0.06
B 1.62 4.95 0.04
N 1.61 8.11 0.07

Relaxed: B8N8
Energy released: 588 kcal/mol, ±2%

Heated to 2200 K, 1.5 ps at each temperature: B8N6 and N2


# Wheel of single atoms of C and F, C22F4

Start (Å):
C 3.95 -0.07 -0.03
C 3.73 1.41 -0.12
C 2.95 2.53 -0.04
C 2.03 3.52 0.06
C 0.75 3.89 -0.08
C -0.63 3.86 0.07
C -2.16 3.51 -0.08
C -2.92 2.58 0.08
C -3.72 1.36 0.08
C -4.07 -0.02 -0.10
C -3.77 -1.35 0.01
C -3.12 -2.40 0.05
C -1.99 -3.46 -0.05
C -0.64 -3.91 -0.02
C 0.63 -3.91 0.05
C 2.05 -3.47 0.12
C 3.09 -2.48 0.01
C 3.66 -1.35 -0.10
F -1.35 0.03 -0.14
F 0.08 -0.05 -0.09
F 1.43 0.05 0.01
F 2.72 -0.03 -0.07
C -0.01 -2.77 0.12
C -0.02 -1.46 0.12
C 0.02 1.40 0.03
C 0.06 2.65 -0.02

Relaxed: C22F4
Energy released: 49.5 eV, ±2%

Relaxed positions (Å):
C 5.32 0.59 -0.09
C 4.77 1.55 0.70
C 3.80 2.12 1.24
C 2.62 2.52 1.67
C 1.39 2.58 1.85
C -1.13 2.50 2.06
C -2.37 2.38 2.10
C -3.58 1.92 1.85
C -4.54 1.25 1.43
C -5.07 0.24 0.69
C -4.20 -0.58 -0.03
C -3.24 -1.13 -0.54
C -2.14 -1.71 -1.10
C -1.12 -2.17 -1.56
C 1.34 -2.17 -1.80
C 2.39 -1.64 -1.50
C 3.51 -0.98 -1.10
C 4.47 -0.33 -0.71
F -6.38 0.02 0.63
F -1.06 -4.43 -3.30
F 1.16 0.55 0.33
F 6.63 0.50 -0.28
C 0.07 -2.73 -2.11
C -0.00 -3.80 -2.92
C -0.03 0.91 0.75
C 0.12 2.11 1.64